Bonds broken and formed (calculated, gas phase, 298.15 K, bond dissociation enthalpies in kJ/mol, ±2 kJ/mol):

COCC1CCC=CC1CO + hydrogen, [H][H] → COCC1CC=CCC1 + methanol, CO; broken C-C in COCC1CCC=CC1CO 301.6, H-H in hydrogen, [H][H] 435.4; formed C-H in COCC1CC=CCC1 352.7, C-H in methanol, CO 401.6; ΔH 737.0 - 754.3 = -17.3 kJ/mol

C[Si](C)(CCNc1cccc2ccsc12)c1ccccc1 + chlorine, ClCl → C[Si](CCl)(CCNc1cccc2ccsc12)c1ccccc1 + hydrogen chloride, Cl; broken C-H in C[Si](C)(CCNc1cccc2ccsc12)c1ccccc1 424.6, Cl-Cl in chlorine, ClCl 242.0; formed C-Cl in C[Si](CCl)(CCNc1cccc2ccsc12)c1ccccc1 340.8, H-Cl in hydrogen chloride, Cl 431.1; ΔH 666.6 - 771.9 = -105.3 kJ/mol

O=C(NCO)OCF + hydrogen sulfide, S → O=C(NCO)OCS + hydrogen fluoride, F; broken C-F in O=C(NCO)OCF 483.4, S-H in hydrogen sulfide, S 380.5; formed C-S in O=C(NCO)OCS 312.9, F-H in hydrogen fluoride, F 570.3; ΔH 863.9 - 883.2 = -19.3 kJ/mol